Computed bonds broken and formed (gas phase, 298.15 K, bond dissociation enthalpies in kcal/mol, ±0.5 kcal/mol)

CC(C)CCC(C)(C)C + hydrogen peroxide (OO) -> CC(C)C(O)CC(C)(C)C + water (O): ΔH -63.9 kcal/mol
  broken: C-H in CC(C)CCC(C)(C)C 98.0, O-O in hydrogen peroxide (OO) 50.1
  formed: C-O in CC(C)C(O)CC(C)(C)C 93.4, H-O in water (O) 118.6

CC(=O)OC=CCS(C)(=O)=O + bromine (BrBr) -> CC(=O)OC=CBr + CS(=O)(=O)CBr: ΔH 3.1 kcal/mol
  broken: C-C in CC(=O)OC=CCS(C)(=O)=O 107.6, Br-Br in bromine (BrBr) 46.0
  formed: C-Br in CC(=O)OC=CBr 81.6, C-Br in CS(=O)(=O)CBr 68.9